# Tautomers (computed, isolated molecules, 298.15 K, ±0.3 kcal/mol)

tautomer A: tautomer B; ΔH (A to B) (kcal/mol); ΔG (A to B) (kcal/mol); B at equilibrium (%)
- CC(C)(C)CSC=[N+]([O-])O: CC(C)(C)CSC[N+](=O)[O-]; -11.3; -10.9; >99
- CC(C)CSC=C(O)O: CC(C)CSCC(=O)O; -18.2; -18.3; >99
- CC(C)CSC=[N+]([O-])O: CC(C)CSC[N+](=O)[O-]; -10.3; -10.2; >99
- CCSC=C(O)O: CCSCC(=O)O; -24.1; -23.8; >99
- CCSC=C(N)O: CCSCC(N)=O; -17.2; -17.6; >99
- CCSCC(=N)O: CCSCC(N)=O; -12.0; -12.3; >99
- CCSC=CO: CCSCC=O; -4.2; -4.6; >99